# Reaction enthalpies from bond strengths, calculated (isolated molecules, 298.15 K, bond dissociation enthalpies in kJ/mol, ±2 kJ/mol)

ClCc1ccccn1 + N -> Nc1cccnc1CCl + [H][H]
Broken: C-H in ClCc1ccccn1 474, N-H in N 449
Formed: C-N in Nc1cccnc1CCl 447, H-H in [H][H] 435
ΔH = 923 - 882 = 41 kJ/mol

Clc1cccnc1 + ClCl -> Cl + Clc1ccc(Cl)nc1
Broken: H-C in Clc1cccnc1 453, Cl-Cl in ClCl 242
Formed: H-Cl in Cl 431, C-Cl in Clc1ccc(Cl)nc1 389
ΔH = 695 - 820 = -125 kJ/mol

N#CCc1cccnc1 + Br -> Brc1cccnc1 + CC#N
Broken: C-C in N#CCc1cccnc1 398, Br-H in Br 365
Formed: C-Br in Brc1cccnc1 342, C-H in CC#N 403
ΔH = 763 - 745 = 18 kJ/mol

N#Cc1cccnc1O + C -> Cc1ncccc1C#N + O
Broken: C-O in N#Cc1cccnc1O 484, C-H in C 438
Formed: C-C in Cc1ncccc1C#N 428, O-H in O 496
ΔH = 922 - 924 = -2 kJ/mol